Relaxed molecules: calculated positions (Å); atoms in no particular order

atom x y z
H1 -1.884 0.434 -1.586
H2 0.075 -0.833 -2.775
H3 1.120 2.410 0.307
C4 0.551 -0.643 -1.820
H5 -3.408 0.359 0.379
H6 1.701 3.690 -0.774
H7 2.368 -0.294 -2.769
C8 -0.336 -0.717 -0.643
C9 1.551 2.618 -0.671
H10 -0.564 -2.007 2.506
C11 -1.589 -0.095 -0.690
O12 -4.004 -0.250 2.608
C13 -0.827 -1.469 1.609
H14 0.878 2.274 -1.453
C15 0.023 -1.418 0.512
H16 2.129 0.009 0.298
H17 0.964 -1.946 0.545
N18 -2.947 -0.859 2.691
O19 -2.585 -1.500 3.666
C20 -2.045 -0.815 1.534
C21 1.853 -0.327 -1.817
S22 3.170 1.846 -0.829
H23 3.593 -0.451 -0.575
C24 -2.447 -0.129 0.397
C25 2.663 0.113 -0.644

Bonds of each atom but hydrogen, with their lengths:
C4: H2 1.084, C8 1.476, C21 1.340
C8: C4 1.476, C11 1.400, C15 1.398
C9: H3 1.089, H6 1.087, H14 1.088, S22 1.801
C11: H1 1.082, C8 1.400, C24 1.385
O12: N18 1.223
C13: H10 1.079, C15 1.389, C20 1.385
C15: C8 1.398, C13 1.389, H17 1.080
N18: O12 1.223, O19 1.222, C20 1.468
O19: N18 1.222
C20: C13 1.385, N18 1.468, C24 1.387
C21: C4 1.340, H7 1.083, C25 1.492
S22: C9 1.801, C25 1.815
C24: H5 1.078, C11 1.385, C20 1.387
C25: H16 1.088, C21 1.492, S22 1.815, H23 1.090

Double bonds: C4=C21, O12=N18
Aromatic bonds: C8:C11, C8:C15, C11:C24, C13:C15, C13:C20, C20:C24

SMILES: CSC/C=C\c1ccc([N+](=O)[O-])cc1

Atoms in the order of the SMILES: C9, S22, C25, C21, C4, C8, C15, C13, C20, N18, O12, O19, C24, C11

atom x y z
H1 2.666 -1.642 -1.201
C2 -2.050 0.668 0.569
H3 1.880 -0.268 -2.028
C4 0.329 0.188 0.020
C5 -0.821 -0.117 0.946
H6 2.883 0.024 -0.598
H7 -0.512 0.170 1.954
C8 2.199 -0.674 -1.073
O9 1.063 -0.905 -0.229
H10 -1.816 1.723 0.443
F11 -2.536 0.196 -0.642
O12 0.579 1.279 -0.422
H13 -2.837 0.543 1.311
H14 -1.028 -1.184 0.950

Bonds of each atom but hydrogen, with their lengths:
C2: C5 1.506, H10 1.088, F11 1.388, H13 1.089
C4: C5 1.508, O9 1.340, O12 1.203
C5: C2 1.506, C4 1.508, H7 1.093, H14 1.087
C8: H1 1.082, H3 1.086, H6 1.087, O9 1.434
O9: C4 1.340, C8 1.434
F11: C2 1.388
O12: C4 1.203

Double bond: C4=O12

SMILES: COC(=O)CCF

Atoms in the order of the SMILES: C8, O9, C4, O12, C5, C2, F11

atom x y z
H1 -1.302 0.906 -0.876
H2 1.783 0.114 1.076
H3 0.625 0.714 2.283
H4 0.164 2.534 -1.397
H5 -1.247 -3.481 0.417
C6 0.924 2.154 -0.717
N7 2.604 0.614 -2.041
H8 1.474 3.004 -0.317
H9 -1.123 -2.896 -1.261
C10 -1.787 -3.028 -0.411
C11 1.867 1.313 -1.487
H12 -2.615 -3.676 -0.690
C13 -1.039 -0.599 0.560
C14 -0.715 0.560 -0.033
H15 -0.474 -1.000 1.390
C16 1.196 0.981 1.396
N17 0.287 1.439 0.364
S18 -2.500 -1.447 0.090
H19 1.874 1.792 1.652

Bonds of each atom but hydrogen, with their lengths:
C6: H4 1.088, H8 1.089, C11 1.480, N17 1.444
N7: C11 1.157
C10: H5 1.087, H9 1.087, H12 1.088, S18 1.805
C11: C6 1.480, N7 1.157
C13: C14 1.342, H15 1.081, S18 1.753
C14: H1 1.084, C13 1.342, N17 1.391
C16: H2 1.095, H3 1.088, N17 1.450, H19 1.088
N17: C6 1.444, C14 1.391, C16 1.450
S18: C10 1.805, C13 1.753

Double bond: C13=C14
Triple bond: N7#C11

SMILES: CS/C=C/N(C)CC#N

Atoms in the order of the SMILES: C10, S18, C13, C14, N17, C16, C6, C11, N7

atom x y z
C1 -3.695 0.070 1.405
H2 1.124 0.470 2.236
H3 -1.134 0.299 -0.864
H4 -3.597 0.260 -0.683
O5 -1.028 1.622 1.787
H6 0.368 -1.083 1.844
H7 1.185 -2.323 -0.004
C8 -0.705 0.623 1.185
H9 3.206 1.752 -1.930
F10 -4.919 0.623 1.527
H11 3.520 -0.431 -3.055
C12 -3.001 0.568 0.177
H13 2.507 -2.469 -2.084
C14 2.369 -1.512 -1.602
C15 1.442 -0.206 0.211
H16 1.883 1.893 0.149
C17 2.018 0.938 -0.342
C18 1.624 -1.429 -0.429
C19 2.762 0.859 -1.513
C20 -1.585 0.039 0.097
C21 2.939 -0.368 -2.147
H22 -1.563 -1.049 0.164
O23 -3.310 -0.715 2.202
H24 -3.016 1.655 0.208
C25 0.604 -0.089 1.460

Bonds of each atom but hydrogen, with their lengths:
C1: F10 1.349, C12 1.496, O23 1.183
O5: C8 1.210
C8: O5 1.210, C20 1.516, C25 1.515
F10: C1 1.349
C12: C1 1.496, H4 1.091, C20 1.514, H24 1.088
C14: H13 1.080, C18 1.392, C21 1.389
C15: C17 1.395, C18 1.392, C25 1.509
C17: C15 1.395, H16 1.082, C19 1.390
C18: H7 1.083, C14 1.392, C15 1.392
C19: H9 1.081, C17 1.390, C21 1.392
C20: H3 1.093, C8 1.516, C12 1.514, H22 1.090
C21: H11 1.080, C14 1.389, C19 1.392
O23: C1 1.183
C25: H2 1.089, H6 1.091, C8 1.515, C15 1.509

Double bonds: C1=O23, O5=C8
Aromatic bonds: C14:C18, C14:C21, C15:C17, C15:C18, C17:C19, C19:C21

SMILES: O=C(F)CCC(=O)Cc1ccccc1

Atoms in the order of the SMILES: O23, C1, F10, C12, C20, C8, O5, C25, C15, C17, C19, C21, C14, C18

atom x y z
H1 1.166 -2.184 -1.477
H2 -1.430 0.322 2.111
H3 0.779 1.490 2.366
H4 0.365 1.140 -1.180
H5 -2.309 0.235 -0.031
O6 1.002 -1.284 -1.166
H7 -1.193 0.951 -2.010
Br8 1.064 -0.891 2.984
C9 -0.132 -0.845 -1.772
O10 -0.726 -1.509 -2.574
H11 1.602 -0.096 0.207
C12 -0.523 0.521 -1.271
C13 -1.242 0.396 0.048
C14 0.676 0.623 1.722
O15 1.641 0.700 0.756
C16 -0.739 0.432 1.287

Bonds of each atom but hydrogen, with their lengths:
O6: H1 0.966, C9 1.359
Br8: C14 2.009
C9: O6 1.359, O10 1.199, C12 1.507
O10: C9 1.199
C12: H4 1.086, H7 1.086, C9 1.507, C13 1.507
C13: H5 1.082, C12 1.507, C16 1.338
C14: H3 1.085, Br8 2.009, O15 1.368, C16 1.493
O15: H11 0.968, C14 1.368
C16: H2 1.081, C13 1.338, C14 1.493

Double bonds: C9=O10, C13=C16

SMILES: O=C(O)C/C=C\[C@H](O)Br

Atoms in the order of the SMILES: O10, C9, O6, C12, C13, C16, C14, O15, Br8

atom x y z
C1 -0.177 -0.431 -1.615
C2 -0.294 -0.129 0.937
H3 1.536 -1.876 0.763
Si4 0.562 1.510 1.298
C5 -1.628 -0.558 -1.733
N6 1.256 -1.693 -0.200
C7 0.320 -0.831 -0.238
H8 -0.213 -0.756 1.827
H9 1.960 1.250 1.689
H10 0.088 0.609 -1.818
H11 0.550 2.351 0.085
H12 -0.142 2.206 2.388
N13 -2.779 -0.651 -1.790
H14 -1.354 0.063 0.760
H15 0.313 -1.063 -2.353

Bonds of each atom but hydrogen, with their lengths:
C1: C5 1.461, C7 1.518, H10 1.092, H15 1.088
C2: Si4 1.884, C7 1.500, H8 1.092, H14 1.092
Si4: C2 1.884, H9 1.475, H11 1.476, H12 1.472
C5: C1 1.461, N13 1.156
N6: H3 1.019, C7 1.273
C7: C1 1.518, C2 1.500, N6 1.273
N13: C5 1.156

Double bond: N6=C7
Triple bond: C5#N13

SMILES: N#CCC(=N)C[SiH3]

Atoms in the order of the SMILES: N13, C5, C1, C7, N6, C2, Si4